Distorted molecules: computed positions (pm) and forces (nN, ±0.014); atoms in the order of the SMILES, hydrogens last

CC(=O)Nc1nccc(-c2ccc(C)cc2)n1

Energy above the relaxed shape: 1170 zJ

30
positions, forces
C 291.1 209.7 -49.6 9.519 -7.720 -4.995
C 380.2 181.3 62.9 -3.943 -5.169 3.953
O 486.7 226.6 72.5 7.275 3.940 -0.416
N 346.8 94.9 174.7 -8.843 -0.436 -7.711
C 234.0 0.0 192.0 5.674 20.691 -30.673
N 223.6 -47.5 288.8 -6.752 -17.994 33.872
C 99.4 -113.1 321.9 6.671 -1.233 1.625
C 2.9 -129.8 235.1 6.233 6.765 -4.636
C 31.0 -54.6 110.6 -4.863 -2.471 0.557
C -87.8 -59.9 10.9 6.221 2.431 -0.629
C -60.5 -26.7 -122.3 12.070 1.435 4.165
C -151.7 -16.6 -212.0 -1.916 0.746 -6.432
C -278.0 -47.3 -175.5 -5.110 2.372 -15.716
C -385.5 -45.6 -298.3 -9.639 -4.054 12.126
C -310.5 -79.6 -59.1 -8.308 -3.557 10.480
C -216.5 -80.3 38.9 -1.502 -3.881 8.346
N 141.5 9.3 91.3 -1.849 -0.287 -2.753
H 276.1 112.8 -108.9 0.501 1.250 1.601
H 202.4 226.9 -24.4 -11.473 3.961 2.893
H 348.8 263.1 -120.1 -0.076 2.530 -0.540
H 415.5 76.8 234.6 5.755 -0.769 4.477
H 111.5 -172.7 409.3 -0.617 0.102 1.321
H -72.8 -188.4 251.7 -6.709 -4.501 1.069
H 53.4 -1.5 -144.9 -4.032 -0.985 0.578
H -131.4 5.7 -315.9 0.294 0.234 0.156
H -338.0 -27.2 -380.9 3.381 1.803 -7.714
H -454.5 -151.2 -302.0 4.034 3.828 -0.160
H -485.4 22.6 -273.8 4.867 -1.549 -1.210
H -418.5 -107.5 -33.9 2.676 0.709 -0.514
H -244.2 -120.7 144.9 0.465 1.815 -3.125

Bond to hydrogen, length, relaxed length, force on H away from its neighbour:
C1–H18 114.6 108.8 -1.951
C1–H19 93.8 108.6 12.353
C1–H20 105.6 108.5 1.598
N4–H21 92.9 100.8 7.290
C7–H22 106.5 108.2 0.957
C8–H23 97.2 107.7 8.125
C11–H24 118.8 107.9 -4.184
C12–H25 108.2 108.2 -0.046
C14–H26 97.0 108.8 8.563
C14–H27 126.2 108.9 -5.404
C14–H28 123.4 109.0 -5.036
C15–H29 114.4 108.3 -2.813
C16–H30 116.8 108.1 -3.575

CSCO[N+](=O)[O-]

Energy above the relaxed shape: 258 zJ

12
positions, forces
C -85.1 -177.1 85.0 10.756 3.570 1.770
S -133.9 -16.5 49.2 -2.565 2.476 -0.643
C -36.0 25.7 -93.8 0.330 -0.395 0.127
O 99.7 61.6 -63.2 0.047 -0.038 -0.005
N 112.0 191.3 -7.7 0.040 -0.036 0.040
O 222.2 213.0 33.4 -0.049 -0.001 -0.038
O 14.7 262.0 -9.7 -0.030 -0.009 0.009
H 51.4 -156.1 114.3 -5.283 -1.096 -1.100
H -64.2 -244.4 11.1 -0.989 -3.046 -3.217
H -103.6 -210.3 180.3 -2.167 -1.412 2.957
H -23.1 -60.5 -158.7 -0.046 0.003 -0.030
H -85.6 106.3 -146.9 -0.045 -0.019 0.129

Bond to hydrogen, length, relaxed length, force on H away from its neighbour:
C1–H8 141.2 108.6 -5.499
C1–H9 102.1 108.7 4.133
C1–H10 102.6 108.6 3.594
C3–H11 108.7 108.7 0.010
C3–H12 108.5 108.5 -0.057

C=C(/C=C/C=O)[N+](=O)[O-]

Energy above the relaxed shape: 535 zJ

14
positions, forces
C -113.4 -76.6 -144.1 -0.851 -1.364 -1.313
C -87.1 -74.5 -11.0 9.431 11.686 -7.305
C 18.8 24.0 48.3 -2.311 -2.812 -5.208
C 122.1 78.3 -19.5 -4.990 0.514 11.849
C 199.3 166.2 56.7 10.135 6.780 -5.517
O 306.3 227.2 2.7 -7.279 -4.339 4.077
N -150.7 -139.5 83.3 -7.987 -7.885 -14.894
O -113.4 -136.6 188.4 1.946 -1.108 15.604
O -228.6 -218.2 15.0 -1.728 -0.999 6.697
H -55.5 -15.7 -220.3 -1.255 -1.263 2.162
H -194.3 -149.7 -178.1 2.344 2.398 0.302
H -6.8 49.2 144.4 0.044 1.250 3.450
H 137.0 51.7 -108.4 2.920 -2.794 -11.408
H 170.2 196.4 154.4 -0.420 -0.067 1.502

Bond to hydrogen, length, relaxed length, force on H away from its neighbour:
C1–H10 113.4 107.9 -2.771
C1–H11 114.2 107.7 -3.285
C3–H12 102.6 108.0 3.528
C4–H13 94.0 108.3 12.045
C5–H14 106.3 110.4 1.476

O=C(/C=C/[C@H](O)CO)[C@H]1CO1

Energy above the relaxed shape: 334 zJ

21
positions, forces
O -250.0 -106.4 -59.8 -14.938 -2.266 5.979
C -152.5 -93.1 -111.5 17.959 3.843 -3.104
C -32.6 -14.5 -37.1 -1.143 -2.223 -3.223
C -56.6 41.2 79.8 -1.585 1.036 1.078
C 42.1 118.1 162.1 4.202 -6.542 -4.138
O 173.2 120.4 89.2 -3.344 5.451 -2.635
C 80.7 41.2 280.7 -0.826 -4.097 2.792
O 173.7 104.9 362.7 -1.733 0.424 2.024
C -108.6 -152.8 -240.1 -7.274 -5.473 -3.164
C -42.3 -83.4 -347.0 1.262 7.938 3.145
O 23.4 -180.1 -272.9 1.957 -1.027 0.584
H 64.5 -21.8 -86.9 -0.385 0.554 0.635
H -159.9 34.1 119.1 0.942 0.102 -0.301
H 6.2 207.3 190.2 -1.564 5.862 1.044
H 157.9 194.7 17.1 1.252 -3.722 3.313
H -9.8 14.1 343.4 1.628 0.718 -0.946
H 126.1 -55.4 247.3 -0.906 0.802 -0.015
H 245.5 129.6 308.4 1.862 0.608 -1.461
H -190.5 -236.3 -284.0 3.494 3.235 2.407
H -14.1 29.8 -320.7 -0.450 -4.034 -1.112
H -68.9 -96.3 -446.0 -0.413 -1.189 -2.901

Bond to hydrogen, length, relaxed length, force on H away from its neighbour:
C3–H12 109.4 108.1 -0.668
C4–H13 110.8 108.5 -0.992
C5–H14 100.2 109.6 6.073
O6–H15 104.7 95.9 -5.108
C7–H16 113.4 108.8 -1.994
C7–H17 111.8 109.3 -1.056
O8–H18 93.3 96.1 2.443
C9–H19 124.9 108.1 -5.299
C10–H20 119.6 108.3 -4.169
C10–H21 103.3 108.1 3.034

CC(=O)OCCCO[N+](=O)[O-]

Energy above the relaxed shape: 59 zJ

20
positions, forces
C -133.1 -123.3 -265.3 -1.354 0.656 0.650
C -8.9 -120.9 -181.8 2.858 -4.762 -1.031
O 71.1 -215.1 -167.8 -2.837 2.299 -0.455
O 13.0 -3.7 -130.9 0.767 3.328 1.549
C 134.9 13.7 -52.6 -1.336 -5.016 0.944
C 111.6 -44.8 88.9 -1.243 2.238 -0.187
C -3.4 22.4 162.2 -0.274 1.098 1.973
O 39.6 164.7 180.4 -0.877 -1.889 -0.404
N -57.4 242.8 239.7 -1.184 2.289 0.652
O -25.9 360.9 245.3 -0.517 -2.321 -0.006
O -161.7 191.1 278.5 1.991 0.379 -0.781
H -126.7 -48.8 -344.6 0.186 0.142 0.214
H -146.7 -219.2 -311.5 -0.004 -0.711 0.030
H -222.9 -97.2 -204.2 1.192 -0.370 -0.653
H 214.9 -44.2 -99.9 -0.229 0.651 -0.033
H 152.2 115.7 -48.3 0.513 2.947 -0.181
H 199.3 -31.5 149.8 0.862 -0.119 0.131
H 85.3 -148.0 85.9 0.197 -1.369 -0.496
H -99.4 20.4 109.3 0.631 0.214 -0.107
H -22.7 -17.5 265.7 0.658 0.317 -1.804

Bond to hydrogen, length, relaxed length, force on H away from its neighbour:
C1–H12 109.0 108.7 -0.048
C1–H13 107.3 108.3 0.623
C1–H14 111.7 108.9 -1.402
C5–H15 109.5 108.7 -0.497
C5–H16 103.5 108.6 2.981
C6–H17 107.6 109.0 0.762
C6–H18 106.5 108.9 1.291
C7–H19 109.6 108.8 -0.505
C7–H20 112.6 108.7 -1.883

C=CO[C@H](/C=C/C(C)=O)C1CC1

Energy above the relaxed shape: 77 zJ

26
positions, forces
C -214.0 -211.5 -37.9 4.387 -1.093 -1.428
C -263.3 -95.3 -6.7 -0.877 4.656 0.893
O -204.3 32.3 -8.1 -1.376 -2.348 0.397
C -70.2 39.7 -48.4 1.446 -2.682 -1.780
C 23.8 -17.3 57.7 -2.639 2.261 0.022
C 125.2 -97.2 32.1 1.967 -0.728 1.622
C 220.4 -142.9 137.5 3.043 -2.583 -1.814
C 197.5 -102.4 281.0 3.537 0.273 -0.738
O 317.5 -215.6 102.6 -3.583 2.781 1.536
C -41.0 182.2 -78.6 0.990 0.031 0.466
C -78.6 236.8 -211.8 2.594 2.392 2.499
C 69.4 212.4 -179.2 -1.721 3.198 2.048
H -107.8 -223.6 -69.1 -1.710 -0.005 0.469
H -274.4 -297.6 -33.6 -0.944 -1.157 0.117
H -365.0 -82.3 25.4 -0.348 -0.059 0.085
H -56.5 -23.4 -142.4 -0.174 1.221 1.336
H -0.3 20.5 158.0 0.481 -0.565 -0.435
H 151.3 -130.9 -65.8 -0.109 -0.274 -0.894
H 207.5 5.5 290.8 -0.634 0.142 -0.024
H 276.7 -145.1 343.5 -0.299 -0.139 -0.420
H 105.1 -137.9 314.2 -2.481 -0.410 0.886
H -50.2 244.5 10.9 0.162 0.094 -0.794
H -113.4 338.8 -213.6 0.078 0.067 -0.202
H -123.2 172.9 -277.9 -1.674 -2.353 -2.431
H 131.8 300.7 -155.1 -0.830 -1.115 -0.550
H 120.6 133.0 -224.4 0.714 -1.605 -0.867

Bond to hydrogen, length, relaxed length, force on H away from its neighbour:
C1–H13 111.3 107.8 -1.762
C1–H14 105.3 107.7 1.493
C2–H15 107.4 108.1 0.348
C4–H16 114.0 109.6 -1.798
C5–H17 109.9 108.5 -0.697
C6–H18 106.8 108.4 0.880
C8–H19 108.8 109.0 0.080
C8–H20 109.6 108.5 -0.402
C8–H21 104.4 108.9 2.617
C10–H22 109.4 108.1 -0.609
C11–H23 107.8 107.8 0.042
C11–H24 102.2 108.1 3.775
C12–H25 110.8 107.8 -1.476
C12–H26 104.7 108.0 1.940